# Computed conformers (gas phase, atoms numbered as in the SMILES, hydrogens last, from a machine-learned potential, ±0.4 kJ/mol)

## CC(=O)c1cc2ccc(CO)cc2o1

conformer	shape	relative energy (kJ/mol)
1	C1-C2-C4-C5 -179°; C8-C9-C10-O11 51°; C9-C10-O11-H23 56°	0.00
2	C1-C2-C4-C5 -180°; C8-C9-C10-O11 180°; C9-C10-O11-H23 -180°	1.90
3	C1-C2-C4-C5 -180°; C8-C9-C10-O11 -35°; C9-C10-O11-H23 173°	4.58
4	C1-C2-C4-C5 1°; C8-C9-C10-O11 53°; C9-C10-O11-H23 57°	5.19
5	C1-C2-C4-C5 0°; C8-C9-C10-O11 30°; C9-C10-O11-H23 -174°	9.72

## O=C(O)[C@@H](CC1CCC1)B(O)O

conformer	shape	relative energy (kJ/mol)
1	O1-C2-O3-H13 0°; O1-C2-C4-C5 -67°; C2-C4-C5-C6 -61°; C4-C5-C6-C7 -180°; C2-C4-B10-O11 153°; hydrogen bond O12-H···O1 1.99 Å	0.00
2	O1-C2-O3-H13 0°; O1-C2-C4-C5 176°; C2-C4-C5-C6 -73°; C4-C5-C6-C7 -67°; C2-C4-B10-O11 29°; hydrogen bond O11-H···O1 1.96 Å	2.00
3	O1-C2-O3-H13 -1°; O1-C2-C4-C5 -70°; C2-C4-C5-C6 -61°; C4-C5-C6-C7 -72°; C2-C4-B10-O11 154°; hydrogen bond O12-H···O1 1.99 Å	2.47
4	O1-C2-O3-H13 0°; O1-C2-C4-C5 -15°; C2-C4-C5-C6 -70°; C4-C5-C6-C7 -171°; C2-C4-B10-O11 37°	4.23
5	O1-C2-O3-H13 -180°; O1-C2-C4-C5 -106°; C2-C4-C5-C6 -172°; C4-C5-C6-C7 68°; C2-C4-B10-O11 -99°	49.71

## N#CC[C@@H](F)Br

conformer	shape	relative energy (kJ/mol)
1	C2-C3-C4-F5 64°	0.00
2	C2-C3-C4-F5 174°	0.52

9
N#CC[C@@H](F)Br conformer 1, 0.00 kJ/mol
N 0.1435 -2.6186 -0.6250
C -0.1692 -1.5143 -0.4935
C -0.5605 -0.1174 -0.2995
C 0.5084 0.6385 0.4646
F 1.6512 0.6809 -0.2663
Br -0.0942 2.4467 0.7970
H -0.7121 0.3609 -1.2657
H -1.4963 -0.0801 0.2542
H 0.7292 0.2034 1.4343

9
N#CC[C@@H](F)Br conformer 2, 0.52 kJ/mol
N -1.2837 -0.7719 2.1757
C -0.9121 -0.6289 1.0913
C -0.4141 -0.4631 -0.2709
C 0.7829 0.4666 -0.3270
F 1.2689 0.4514 -1.5976
Br 0.2894 2.2746 0.1378
H -0.1025 -1.4345 -0.6558
H -1.2040 -0.0748 -0.9113
H 1.5752 0.1805 0.3577